# Computed bond dissociation enthalpy by substituent (isolated molecules, 298.15 K, ±2 kJ/mol)

| substituent | molecule | product | bond dissociation enthalpy (kJ/mol) |
| --- | --- | --- | --- |
| methoxycarbonyl | COC(=O)c1ccc2ccc(NC(C)=O)nc2c1 | COC(=O)c1ccc2c[c]c(NC(C)=O)nc2c1 + [H] | 477 |
| acetyl | CC(=O)Nc1ccc2ccc(C(C)=O)cc2n1 | CC(=O)Nc1[c]cc2ccc(C(C)=O)cc2n1 + [H] | 477 |
| formyl | CC(=O)Nc1ccc2ccc(C=O)cc2n1 | CC(=O)Nc1[c]cc2ccc(C=O)cc2n1 + [H] | 477 |
| ethynyl | C#Cc1ccc2ccc(NC(C)=O)nc2c1 | C#Cc1ccc2c[c]c(NC(C)=O)nc2c1 + [H] | 477 |
| tert-butyl | CC(=O)Nc1ccc2ccc(C(C)(C)C)cc2n1 | CC(=O)Nc1[c]cc2ccc(C(C)(C)C)cc2n1 + [H] | 477 |
| cyclopropyl | CC(=O)Nc1ccc2ccc(C3CC3)cc2n1 | CC(=O)Nc1[c]cc2ccc(C3CC3)cc2n1 + [H] | 477 |
| methyl | CC(=O)Nc1ccc2ccc(C)cc2n1 | CC(=O)Nc1[c]cc2ccc(C)cc2n1 + [H] | 477 |
| ethyl | CCc1ccc2ccc(NC(C)=O)nc2c1 | CCc1ccc2c[c]c(NC(C)=O)nc2c1 + [H] | 477 |
| acetoxy | CC(=O)Nc1ccc2ccc(OC(C)=O)cc2n1 | CC(=O)Nc1[c]cc2ccc(OC(C)=O)cc2n1 + [H] | 477 |
| acetamido | CC(=O)Nc1ccc2ccc(NC(C)=O)nc2c1 | CC(=O)Nc1ccc2c[c]c(NC(C)=O)nc2c1 + [H] | 478 |
| fluoro | CC(=O)Nc1ccc2ccc(F)cc2n1 | CC(=O)Nc1[c]cc2ccc(F)cc2n1 + [H] | 478 |
| hydroxy | CC(=O)Nc1ccc2ccc(O)cc2n1 | CC(=O)Nc1[c]cc2ccc(O)cc2n1 + [H] | 478 |

| substituent | molecule | product | bond dissociation enthalpy (kJ/mol) |
| --- | --- | --- | --- |
| isopropyl | CC(=O)c1cnc(C(C)C)cn1 | CC(=O)c1[c]nc(C(C)C)cn1 + [H] | 454 |
| vinyl | C=Cc1cnc(C(C)=O)cn1 | C=Cc1cnc(C(C)=O)[c]n1 + [H] | 454 |
| phenyl | CC(=O)c1cnc(-c2ccccc2)cn1 | CC(=O)c1[c]nc(-c2ccccc2)cn1 + [H] | 455 |
| ethynyl | C#Cc1cnc(C(C)=O)cn1 | C#Cc1cnc(C(C)=O)[c]n1 + [H] | 457 |
| methoxycarbonyl | COC(=O)c1cnc(C(C)=O)cn1 | COC(=O)c1cnc(C(C)=O)[c]n1 + [H] | 457 |
| amino | CC(=O)c1cnc(N)cn1 | CC(=O)c1[c]nc(N)cn1 + [H] | 457 |
| acetamido | CC(=O)Nc1cnc(C(C)=O)cn1 | CC(=O)Nc1cnc(C(C)=O)[c]n1 + [H] | 459 |
| chloro | CC(=O)c1cnc(Cl)cn1 | CC(=O)c1[c]nc(Cl)cn1 + [H] | 460 |
| hydroxymethyl | CC(=O)c1cnc(CO)cn1 | CC(=O)c1[c]nc(CO)cn1 + [H] | 461 |
| hydroxy | CC(=O)c1cnc(O)cn1 | CC(=O)c1[c]nc(O)cn1 + [H] | 461 |
| methylsulfonyl | CC(=O)c1cnc(S(C)(=O)=O)cn1 | CC(=O)c1[c]nc(S(C)(=O)=O)cn1 + [H] | 462 |
| carboxy | CC(=O)c1cnc(C(=O)O)cn1 | CC(=O)c1[c]nc(C(=O)O)cn1 + [H] | 464 |